Computed bonds broken and formed (isolated molecules, 298.15 K, bond dissociation enthalpies in kJ/mol, from a machine-learned potential, ±2 kJ/mol)

CC(=O)CCC=Cc1cccs1 + methane (C) -> CC=CCCC(C)=O + thiophene (c1ccsc1); broken C-C in CC(=O)CCC=Cc1cccs1 512.8, C-H in methane (C) 438.0; formed C-C in CC=CCCC(C)=O 423.5, C-H in thiophene (c1ccsc1) 493.2; ΔH 950.8 - 916.7 = 34.1 kJ/mol